Conformers of C=C[C@@H]1CCO[C@@H]1NO (calculated, isolated molecules, atoms numbered as in the SMILES, hydrogens last, ±0.4 kJ/mol):

conformer	shape	ΔE (kJ/mol)
1	C1-C2-C3-C4 -8°; O6-C7-N8-O9 -60°; C7-N8-O9-H20 -112°	0.0
2	C1-C2-C3-C4 -123°; O6-C7-N8-O9 -57°; C7-N8-O9-H20 -134°	2.2
3	C1-C2-C3-C4 -131°; O6-C7-N8-O9 74°; C7-N8-O9-H20 -101°	3.2
4	C1-C2-C3-C4 138°; O6-C7-N8-O9 -65°; C7-N8-O9-H20 -112°	8.2
5	C1-C2-C3-C4 -121°; O6-C7-N8-O9 63°; C7-N8-O9-H20 124°	9.5